## Proton affinities, calculated (gas phase, 298.15 K, machine-learned potential, ±2 kJ/mol)

### COc1ccc(CC(=O)C(=O)CSC)cc1

ion formed: atom; proton affinity (kJ/mol)
COc1ccc(CC(=O)C(=[OH+])CSC)cc1: O; 852
COc1ccc(CC(=[OH+])C(=O)CSC)cc1: O; 851
COc1ccc(CC(=O)C(=O)C[SH+]C)cc1: S; 844
C[OH+]c1ccc(CC(=O)C(=O)CSC)cc1: O; 783

### CC1NCOCC1C=O

CC1[NH2+]COCC1C=O: N; 916

### CP(C)C1NCCN1

C[PH+](C)C1NCCN1: P; 978
CP(C)C1NCC[NH2+]1: N; 954